Relaxed molecules, calculated positions (bohr). Atoms in the order of the SMILES, hydrogens last

atom x y z
C1 3.173 -4.587 4.068
C2 1.329 -3.189 2.413
O3 -0.670 -2.413 3.219
C4 2.108 -2.820 -0.315
C5 0.297 -1.180 -1.815
C6 0.229 1.569 -1.000
Br7 3.558 3.145 -1.625
C8 -1.764 3.055 -2.325
C9 -4.361 3.048 -1.151
C10 -2.775 5.405 -1.118
H11 4.928 -3.516 4.197
H12 3.637 -6.414 3.233
H13 2.377 -4.849 5.940
H14 4.021 -2.047 -0.352
H15 2.247 -4.701 -1.161
H16 0.762 -1.270 -3.821
H17 -1.621 -1.902 -1.580
H18 -0.009 1.724 1.036
H19 -1.662 3.021 -4.368
H20 -4.579 2.026 0.602
H21 -5.969 2.982 -2.400
H22 -1.939 5.965 0.658
H23 -3.316 6.945 -2.339

Bonds of each atom but hydrogen, with their lengths:
C1: C2 2.845, H11 2.060, H12 2.062, H13 2.051
C2: C1 2.845, O3 2.291, C4 2.861
O3: C2 2.291
C4: C2 2.861, C5 2.867, H14 2.064, H15 2.067
C5: C4 2.867, C6 2.868, H16 2.061, H17 2.063
C6: C5 2.868, Br7 3.736, C8 2.817, H18 2.056
Br7: C6 3.736
C8: C6 2.817, C9 2.850, C10 2.829, H19 2.046
C9: C8 2.850, C10 2.841, H20 2.041, H21 2.037
C10: C8 2.829, C9 2.841, H22 2.041, H23 2.038

Double bond: C2=O3

SMILES: CC(=O)CC[C@@H](Br)C1CC1

atom x y z
C1 -3.919 2.316 -2.077
C2 -2.755 0.084 -1.952
C3 -2.508 -1.623 -4.202
C4 -1.483 -0.881 0.416
C5 -2.298 0.406 2.867
O6 -0.711 2.594 3.130
C7 1.403 2.319 1.721
O8 3.042 3.876 1.649
C9 1.335 -0.205 0.360
S10 3.102 -2.530 2.149
C11 6.216 -1.156 2.059
H12 -4.740 2.959 -3.833
H13 -4.067 3.565 -0.467
H14 -3.483 -3.409 -3.866
H15 -0.531 -2.082 -4.571
H16 -3.296 -0.755 -5.889
H17 -1.752 -2.922 0.544
H18 -1.981 -0.816 4.492
H19 -4.247 1.048 2.839
H20 2.122 -0.021 -1.530
H21 6.261 0.642 3.047
H22 7.455 -2.502 2.997
H23 6.833 -0.904 0.114

Bonds of each atom but hydrogen, with their lengths:
C1: C2 2.520, H12 2.042, H13 2.043
C2: C1 2.520, C3 2.835, C4 2.856
C3: C2 2.835, H14 2.062, H15 2.063, H16 2.054
C4: C2 2.856, C5 2.886, C9 2.898, H17 2.063
C5: C4 2.886, O6 2.716, H18 2.058, H19 2.052
O6: C5 2.716, C7 2.555
C7: O6 2.555, O8 2.262, C9 2.868
O8: C7 2.262
C9: C4 2.898, C7 2.868, S10 3.425, H20 2.056
S10: C9 3.425, C11 3.405
C11: S10 3.405, H21 2.052, H22 2.056, H23 2.056

Double bonds: C1=C2, C7=O8

SMILES: C=C(C)[C@@H]1COC(=O)[C@H]1SC